Computed vibrations (gas phase, harmonic)

**CSc1ncccc1CO[C@@H]1N[C@H](OCF)CCS1, C12H17FN2O2S2**

Vibrational wavenumbers, cm⁻¹: 27, 41, 43, 66, 73, 87, 110, 113, 131, 172, 184, 202, 226, 240, 255, 285, 306, 328, 389, 421, 424, 430, 443, 481, 488, 526, 545, 567, 615, 631, 692, 697, 749, 768, 781, 811, 851, 860, 910, 928, 966, 977, 984, 992, 994, 1005, 1014, 1019, 1050, 1074, 1080, 1111, 1124, 1126, 1143, 1159, 1176, 1200, 1218, 1219, 1235, 1259, 1286, 1298, 1309, 1313, 1315, 1342, 1358, 1362, 1387, 1412, 1423, 1445, 1450, 1464, 1474, 1477, 1481, 1485, 1492, 1510, 1530, 1608, 1630, 3016, 3030, 3043, 3047, 3061, 3064, 3084, 3101, 3118, 3122, 3160, 3162, 3167, 3175, 3181, 3214, 3478
Zero-point energy: 181.7 kcal/mol
Entropy at 298.15 K (vibrations below 60 cm^-1 counted as 60): 588.8 J/(mol K)
Rotational constants (GHz): 0.407, 0.260, 0.185

**CSc1ncccc1N(B(O)O)C(=O)c1cccc([Si](C)(C)C)c1, C16H21BN2O3SSi**

Vibrational wavenumbers, cm⁻¹: 10, 13, 26, 36, 42, 62, 78, 82, 91, 94, 109, 136, 154, 160, 171, 174, 178, 180, 184, 192, 198, 212, 241, 257, 276, 310, 334, 352, 376, 381, 410, 445, 466, 467, 478, 492, 528, 539, 553, 618, 629, 637, 669, 675, 676, 701, 703, 705, 712, 746, 755, 764, 766, 775, 776, 810, 823, 862, 865, 869, 900, 934, 952, 961, 983, 988, 990, 994, 1001, 1014, 1035, 1054, 1079, 1108, 1119, 1138, 1153, 1158, 1194, 1239, 1279, 1285, 1287, 1292, 1296, 1299, 1313, 1347, 1359, 1410, 1434, 1437, 1457, 1459, 1460, 1465, 1465, 1469, 1470, 1478, 1479, 1487, 1509, 1606, 1620, 1627, 1638, 1738, 3026, 3026, 3027, 3062, 3107, 3108, 3110, 3112, 3113, 3113, 3152, 3160, 3167, 3181, 3183, 3184, 3196, 3199, 3217, 3864, 3875
Zero-point energy: 219.7 kcal/mol
Entropy at 298.15 K (vibrations below 60 cm^-1 counted as 60): 733.6 J/(mol K)
Rotational constants (GHz): 0.414, 0.101, 0.100

**CSc1nccn1CCO, C6H10N2OS**

Vibrational wavenumbers, cm⁻¹: 43, 53, 92, 141, 149, 187, 225, 250, 324, 358, 435, 476, 518, 636, 682, 697, 737, 742, 861, 886, 924, 952, 988, 1002, 1060, 1088, 1105, 1140, 1170, 1219, 1255, 1310, 1359, 1386, 1392, 1404, 1423, 1446, 1463, 1476, 1485, 1502, 1511, 1544, 3033, 3060, 3066, 3110, 3124, 3166, 3172, 3259, 3282, 3817
Zero-point energy: 101.8 kcal/mol
Entropy at 298.15 K (vibrations below 60 cm^-1 counted as 60): 429.4 J/(mol K)
Rotational constants (GHz): 1.720, 0.898, 0.661

**CSc1nccnc1/C(N)=C\c1ccnc(N)n1, C11H12N6S**

Vibrational wavenumbers, cm⁻¹: 25, 37, 45, 80, 96, 107, 134, 167, 190, 193, 225, 265, 283, 316, 360, 391, 405, 413, 426, 454, 465, 493, 495, 548, 590, 604, 610, 666, 672, 686, 709, 745, 800, 807, 814, 819, 853, 858, 862, 975, 981, 988, 998, 1001, 1018, 1077, 1090, 1102, 1136, 1166, 1186, 1204, 1238, 1249, 1261, 1328, 1357, 1363, 1381, 1448, 1464, 1476, 1478, 1486, 1500, 1563, 1594, 1597, 1624, 1638, 1655, 1695, 3059, 3157, 3158, 3162, 3171, 3181, 3203, 3214, 3556, 3600, 3666, 3730
Zero-point energy: 144.2 kcal/mol
Entropy at 298.15 K (vibrations below 60 cm^-1 counted as 60): 542.7 J/(mol K)
Rotational constants (GHz): 0.530, 0.335, 0.306

**CSc1nccnn1, C4H5N3S**

Vibrational wavenumbers, cm⁻¹: 92, 143, 190, 200, 356, 372, 454, 488, 636, 740, 790, 802, 873, 984, 993, 999, 1004, 1057, 1110, 1163, 1246, 1353, 1371, 1416, 1467, 1481, 1566, 1586, 3065, 3162, 3171, 3180, 3212
Zero-point energy: 58.2 kcal/mol
Entropy at 298.15 K (vibrations below 60 cm^-1 counted as 60): 356.6 J/(mol K)
Rotational constants (GHz): 4.440, 1.308, 1.017

**CSc1ncn(CNO)n1, C4H8N4OS**

Vibrational wavenumbers, cm⁻¹: 36, 67, 88, 138, 163, 185, 241, 298, 330, 374, 431, 476, 544, 647, 731, 742, 757, 871, 872, 965, 985, 987, 1014, 1044, 1074, 1159, 1214, 1267, 1303, 1355, 1359, 1369, 1399, 1412, 1459, 1466, 1469, 1487, 1508, 1545, 3060, 3094, 3158, 3159, 3159, 3268, 3481, 3832
Zero-point energy: 87.3 kcal/mol
Entropy at 298.15 K (vibrations below 60 cm^-1 counted as 60): 424.5 J/(mol K)
Rotational constants (GHz): 2.439, 0.642, 0.573